**Electron affinities of radicals (calculated, isolated molecules, 298.15 K, ±0.5 kcal/mol)**

radical	anion	electron affinity (kcal/mol)
[NH]N1CCC(F)C1	[NH-]N1CCC(F)C1	6.9
O=C[CH]S(=O)(=O)NCS	O=C[CH-]S(=O)(=O)NCS	78.5
O=CCS(=O)(=O)[N]CS	O=CCS(=O)(=O)[N-]CS	83.6
O=CCS(=O)(=O)NC[S]	O=CCS(=O)(=O)NC[S-]	71.5
COC(C)CC[O]	COC(C)CC[O-]	44.4
CP(C)[CH]C(=O)C=CO	CP(C)[CH-]C(=O)C=CO	63.4
CP(C)CC(=O)C=C[O]	CP(C)CC(=O)C=C[O-]	69.7